Calculated forces (kJ/mol/Å, ±0.9) and positions (Å), a distorted molecule. Atoms in the order of the SMILES, hydrogens last

C#CCC=C=Cc1ccccc1:

Energy above the relaxed shape: 167.5 kJ/mol

atom  Fx (kJ/mol/Å)  Fy (kJ/mol/Å)  Fz (kJ/mol/Å)  x (Å)   y (Å)   z (Å)
C1    162.7          130.3          -91.4          2.731   3.190   1.919
C2    59.4           8.9            -5.7           1.935   2.397   2.329
C3    -230.6         96.5           140.0          1.033   1.415   2.822
C4    129.8          -437.6         -243.9         1.188   0.098   2.255
C5    786.6          629.6          654.8          0.330   -0.646  1.515
C6    -648.5         -468.2         -342.8         -0.585  -1.132  0.912
C7    -84.4          6.3            -220.1         -0.798  -1.030  -0.501
C8    142.5          66.3           7.0            -0.068  -0.219  -1.329
C9    -77.0          30.2           90.3           -0.235  -0.120  -2.740
C10   -198.0         -270.0         -79.3          -1.297  -0.769  -3.305
C11   164.0          288.9          -465.2         -2.081  -1.725  -2.437
C12   -200.3         -246.1         320.0          -1.801  -1.762  -1.145
H13   -97.3          -65.5          52.1           3.505   3.847   1.504
H14   34.0           -38.1          20.4           0.012   1.808   2.632
H15   2.6            27.9           -26.0          1.126   1.313   3.917
H16   -150.3         81.0           1.8            2.231   -0.380  2.351
H17   -10.5          22.8           -12.3          -1.233  -1.845  1.435
H18   4.6            20.9           -65.8          0.716   0.315   -0.785
H19   46.2           20.2           4.5            0.335   0.556   -3.343
H20   83.8           28.4           247.6          -1.582  -0.775  -4.453
H21   -37.2          -29.8          60.0           -2.798  -2.286  -3.009
H22   118.0          97.2           -45.7          -2.479  -2.467  -0.549